A distorted molecule, calculated positions (pm), displacements from the relaxed shape (pm), forces (nN, ±0.014) and work on the way back, half of force times distance (zJ). Atoms in the order of the SMILES, hydrogens last

# CO/C=C/[C@H]1C[C@H]1Oc1ccccc1

atom x y z dx dy dz Fx Fy Fz work
C1 273.8 77.7 182.8 -0.6 3.6 -1.5 1.258 -2.800 1.914 7
O2 294.2 143.4 64.5 -10.2 3.4 1.7 2.639 2.017 0.316 10
C3 254.1 87.7 -47.3 7.8 0.3 0.4 -5.999 -4.925 -2.441 25
C4 164.9 -24.1 -55.6 -3.7 -3.0 -0.5 4.344 4.831 0.295 15
C5 105.5 -57.4 -186.3 -3.0 6.4 -3.5 -2.774 -8.345 7.685 36
C6 84.8 -211.8 -214.8 -6.8 -0.5 -1.3 1.139 0.673 2.112 5
C7 -33.2 -133.9 -178.5 -5.4 -5.2 3.5 3.229 2.356 -2.472 19
O8 -91.8 -158.7 -60.3 -4.4 -2.1 -1.6 -1.206 -0.047 3.016 0
C9 -153.2 -52.0 7.1 -0.3 1.3 4.4 1.986 -0.983 -3.861 9
C10 -148.5 75.6 -49.9 8.1 -1.1 -3.4 -5.705 -0.316 9.303 39
C11 -221.3 174.8 25.1 4.4 0.3 0.2 -0.150 0.572 -1.529 0
C12 -292.7 147.0 139.9 -2.4 3.4 -3.9 1.040 -3.029 2.023 10
C13 -283.0 12.1 192.4 2.8 -0.7 0.6 -1.435 2.067 0.538 3
C14 -217.6 -87.8 124.4 0.1 -2.3 2.6 0.025 -1.486 0.812 -3
H15 333.5 125.7 259.8 8.8 -4.3 -2.7 -0.448 0.367 -0.066 3
H16 171.1 70.7 207.5 4.4 -2.8 5.2 -2.072 0.787 0.664 4
H17 303.3 -29.7 184.0 -7.9 -1.1 1.0 0.535 0.832 -0.838 3
H18 274.1 149.7 -135.4 3.5 3.5 -0.2 0.101 -0.522 0.628 1
H19 145.1 -81.5 35.9 0.4 -2.0 3.3 -0.266 0.338 -1.128 2
H20 131.8 -3.2 -264.1 2.8 -3.6 3.4 1.216 4.169 -5.725 16
H21 101.7 -244.4 -314.5 -3.8 0.6 0.6 -0.285 -0.420 -0.926 0
H22 113.3 -281.3 -135.5 -9.3 -1.0 1.0 0.547 0.473 -0.552 3
H23 -93.5 -109.2 -260.2 4.6 -5.5 0.3 -2.295 0.642 -1.435 7
H24 -106.1 101.3 -135.3 -1.0 -1.2 2.5 3.185 1.176 -5.657 9
H25 -231.3 277.8 -11.7 -3.0 2.3 1.7 0.631 -0.823 -0.175 2
H26 -345.8 222.8 200.1 -2.2 2.7 1.7 0.574 -0.692 -1.068 2
H27 -331.9 -12.7 287.1 4.1 0.1 3.0 0.140 0.296 -0.601 1
H28 -215.3 -196.3 159.1 -1.6 -8.9 1.8 0.045 2.792 -0.831 13

Sum of the work: 242 zJ. Energy above the relaxed shape: 244 zJ